Vibrations of C=C(C)c1ccc(C(N)=O)cc1, C10H11NO, calculated (isolated molecules, harmonic)

Harmonic vibrations (cm^-1): 44, 66, 73, 153, 199, 218, 264, 290, 382, 385, 412, 434, 480, 499, 540, 559, 575, 644, 679, 696, 731, 793, 801, 852, 876, 918, 949, 979, 999, 1024, 1035, 1068, 1096, 1131, 1138, 1160, 1209, 1308, 1335, 1349, 1384, 1415, 1430, 1451, 1491, 1505, 1551, 1607, 1628, 1659, 1682, 1757, 3037, 3100, 3133, 3153, 3181, 3198, 3200, 3213, 3242, 3598, 3729
Zero-point energy: 118.2 kcal/mol
Entropy at 298.15 K (vibrations below 60 cm^-1 counted as 60): 437.5 J/(mol K)
Rotational constants (GHz): 2.750, 0.470, 0.408